Calculated positions (Å), relaxed positions (Å), forces (eV/Å, ±0.009) and work on the way back, half of force times distance (eV), distorted molecules. Atoms in the order of the SMILES, hydrogens last

# CC#CC/C(=N/C)C1CCC1

{"atoms": ["C", "C", "C", "C", "C", "N", "C", "C", "C", "C", "C", "H", "H", "H", "H", "H", "H", "H", "H", "H", "H", "H", "H", "H", "H", "H"],
 "positions": [[2.664, 0.135, -2.879], [2.041, -0.461, -1.609], [1.574, -1.002, -0.57], [1.133, -1.584, 0.565], [0.231, -0.561, 1.312], [0.555, -0.276, 2.447], [-0.21, 0.741, 3.244], [-1.089, -0.065, 0.652], [-1.641, -0.746, -0.596], [-2.084, 0.648, -1.12], [-1.036, 1.278, -0.187], [3.806, 0.346, -2.665], [2.585, -0.493, -3.657], [2.064, 1.047, -3.045], [0.49, -2.402, 0.338], [1.901, -1.85, 1.335], [-0.478, 1.548, 2.628], [0.287, 1.071, 4.102], [-1.193, 0.286, 3.565], [-1.824, -0.063, 1.436], [-0.765, -1.14, -1.228], [-2.415, -1.586, -0.489], [-1.973, 0.816, -2.101], [-3.096, 0.849, -0.828], [-0.052, 1.367, -0.63], [-1.306, 2.172, 0.376]],
 "relaxed_positions": [[2.66, 0.152, -2.842], [2.104, -0.463, -1.64], [1.645, -0.968, -0.645], [1.074, -1.554, 0.57], [0.186, -0.579, 1.317], [0.581, -0.217, 2.473], [-0.247, 0.723, 3.217], [-1.075, -0.102, 0.651], [-1.636, -0.784, -0.619], [-2.076, 0.611, -1.116], [-1.044, 1.231, -0.15], [3.712, 0.389, -2.702], [2.573, -0.518, -3.695], [2.134, 1.075, -3.081], [0.495, -2.441, 0.301], [1.867, -1.857, 1.251], [-0.496, 1.61, 2.632], [0.291, 1.035, 4.107], [-1.182, 0.253, 3.533], [-1.868, -0.039, 1.398], [-0.84, -1.18, -1.246], [-2.402, -1.545, -0.48], [-1.971, 0.827, -2.175], [-3.095, 0.839, -0.803], [-0.077, 1.359, -0.633], [-1.313, 2.143, 0.379]],
 "forces": [[0.949, 2.258, 5.041], [-0.662, -1.625, 2.16], [4.027, 3.636, -7.741], [-1.772, -0.263, 4.752], [-2.258, -1.17, -3.601], [1.428, 2.034, 4.957], [-1.696, -2.806, -1.261], [1.759, -0.081, -0.132], [0.243, -1.74, -1.244], [0.252, -1.136, 2.953], [-0.557, -0.581, 1.277], [-2.429, -0.138, -0.492], [-0.333, -2.26, -2.728], [0.802, -0.163, -0.298], [-0.327, -1.085, -0.063], [-0.473, 0.011, -0.942], [-0.203, 1.302, -0.758], [1.08, 0.206, 1.055], [0.973, 0.329, -0.148], [-0.436, 0.368, 0.257], [-1.414, 0.543, 0.795], [1.073, 1.282, -0.078], [0.333, 0.612, -3.608], [-0.471, 0.291, 0.295], [0.025, 0.111, -0.2], [0.084, 0.065, -0.246]],
 "work": [[0.111], [-0.053], [0.495], [0.06], [0.052], [0.143], [0.074], [0.014], [0.048], [0.028], [0.04], [0.12], [0.082], [0.031], [0.022], [0.048], [0.041], [0.001], [0.002], [0.009], [0.035], [0.033], [0.137], [0.002], [0.0], [-0.002]]}

Sum of the work: 1.572 eV. Energy above the relaxed shape: 1.561 eV

# CO[C@@](O)(C#N)Cc1ccc([N+](=O)[O-])cc1

{"atoms": ["C", "O", "C", "O", "C", "N", "C", "C", "C", "C", "C", "N", "O", "O", "C", "C", "H", "H", "H", "H", "H", "H", "H", "H", "H", "H"],
 "positions": [[-2.514, 2.077, -1.258], [-1.591, 1.056, -1.206], [-1.823, -0.26, -1.118], [-2.251, -0.502, 0.451], [-2.852, -0.692, -1.82], [-3.654, -1.07, -2.625], [-0.493, -1.116, -1.413], [0.573, -0.679, -0.483], [1.308, 0.309, -0.366], [2.355, 0.789, 0.559], [2.529, -0.237, 1.426], [3.475, 0.179, 2.607], [4.242, 1.272, 2.181], [3.785, -0.392, 3.358], [1.683, -1.276, 1.907], [0.734, -1.495, 0.918], [-3.499, 1.625, -1.825], [-3.094, 1.941, 0.025], [-2.167, 3.052, -1.304], [-1.642, -0.353, 0.978], [-0.771, -2.109, -1.057], [-0.181, -0.772, -2.478], [1.195, 0.973, -1.25], [3.006, 1.532, 0.559], [1.751, -1.878, 2.61], [0.092, -2.481, 0.874]],
 "relaxed_positions": [[-2.592, 2.044, -1.11], [-1.508, 1.129, -1.265], [-1.826, -0.2, -1.0], [-2.3, -0.392, 0.301], [-2.923, -0.662, -1.894], [-3.733, -1.01, -2.641], [-0.562, -1.023, -1.292], [0.53, -0.723, -0.305], [1.358, 0.39, -0.469], [2.345, 0.683, 0.458], [2.49, -0.152, 1.557], [3.531, 0.154, 2.547], [4.223, 1.143, 2.353], [3.639, -0.597, 3.504], [1.689, -1.262, 1.754], [0.706, -1.541, 0.812], [-3.381, 1.827, -1.831], [-2.995, 2.002, -0.101], [-2.18, 3.028, -1.306], [-1.558, -0.245, 0.898], [-0.837, -2.075, -1.244], [-0.247, -0.794, -2.308], [1.219, 1.033, -1.327], [2.994, 1.537, 0.349], [1.842, -1.887, 2.62], [0.076, -2.411, 0.941]],
 "forces": [[-6.997, -5.19, 4.33], [3.47, 1.018, -1.375], [4.794, 1.655, 7.189], [-9.402, -2.636, -10.497], [-7.951, -3.792, -6.423], [2.638, 1.318, 2.868], [-0.512, 2.759, -0.193], [-3.009, -8.363, 6.517], [5.406, 10.421, -3.465], [-4.882, -7.203, -1.089], [0.679, 1.74, 5.499], [-4.223, 20.338, -26.869], [-2.197, -1.758, 1.358], [7.91, -18.673, 24.66], [-2.238, 5.382, -10.519], [-2.141, -2.665, -2.962], [2.46, 2.119, 0.588], [1.476, 1.011, -3.41], [0.916, 1.281, -0.792], [9.619, 2.401, 7.207], [0.104, -0.315, -1.37], [-0.723, -1.6, 1.485], [0.27, 0.191, 0.43], [2.257, 3.465, -0.506], [1.2, -4.931, 6.609], [1.075, 2.026, 0.732]],
 "work": [[0.679], [0.222], [0.467], [0.873], [0.463], [-0.088], [0.134], [0.829], [0.736], [0.461], [0.421], [0.434], [0.251], [3.137], [0.836], [0.248], [0.357], [0.319], [-0.021], [0.245], [0.119], [0.168], [-0.008], [0.048], [0.11], [0.087]]}

Sum of the work: 11.527 eV. Energy above the relaxed shape: 11.578 eV

# urea (NC(N)=O)

{"atoms": ["N", "C", "N", "O", "H", "H", "H", "H"],
 "positions": [[1.153, 0.462, 0.087], [0.088, -0.473, -0.066], [-1.188, 0.06, -0.121], [0.289, -1.678, -0.122], [0.99, 1.356, -0.203], [2.006, -0.01, -0.07], [-1.879, -0.614, 0.002], [-1.323, 0.842, 0.39]],
 "relaxed_positions": [[1.1, 0.414, 0.134], [0.079, -0.496, -0.046], [-1.177, 0.077, -0.088], [0.265, -1.688, -0.159], [0.957, 1.341, -0.225], [2.007, 0.026, -0.057], [-1.918, -0.596, 0.004], [-1.313, 0.922, 0.438]],
 "forces": [[-2.218, -3.673, 0.96], [0.935, -0.285, 0.272], [2.024, -1.446, -1.783], [0.01, 1.006, -0.079], [-0.045, 2.48, -0.984], [0.907, 0.133, -0.245], [-1.079, -1.203, 0.12], [-0.535, 2.988, 1.739]],
 "work": [[0.169], [0.002], [-0.031], [-0.004], [-0.007], [0.001], [0.01], [0.159]]}

Sum of the work: 0.300 eV. Energy above the relaxed shape: 0.295 eV

# CC(=O)CC(C)=[N+]=[N-]

{"atoms": ["C", "C", "O", "C", "C", "C", "N", "N", "H", "H", "H", "H", "H", "H", "H", "H"],
 "positions": [[-1.736, 0.555, -1.19], [-0.643, -0.415, -1.207], [-0.808, -1.601, -1.479], [0.792, 0.073, -0.836], [0.851, 0.119, 0.714], [0.896, -1.122, 1.526], [0.593, 1.275, 1.408], [0.547, 2.222, 1.817], [-2.585, 0.068, -1.349], [-1.726, 1.127, -0.313], [-1.544, 1.297, -2.012], [1.502, -0.57, -1.186], [0.927, 1.146, -1.138], [1.847, -1.643, 1.276], [0.116, -1.833, 1.311], [0.897, -0.856, 2.555]],
 "relaxed_positions": [[-1.721, 0.589, -1.209], [-0.593, -0.409, -1.202], [-0.758, -1.579, -1.469], [0.771, 0.112, -0.778], [0.831, 0.132, 0.724], [0.937, -1.123, 1.535], [0.639, 1.263, 1.323], [0.484, 2.27, 1.846], [-2.669, 0.08, -1.342], [-1.727, 1.165, -0.283], [-1.566, 1.294, -2.027], [1.533, -0.563, -1.168], [0.939, 1.114, -1.175], [1.877, -1.635, 1.328], [0.126, -1.813, 1.298], [0.898, -0.898, 2.598]],
 "forces": [[3.121, 2.431, -1.369], [2.13, -1.738, -0.308], [-0.025, 1.073, 0.292], [-3.296, 3.433, 2.456], [-0.539, 1.23, 0.441], [1.162, -0.418, -0.943], [1.769, -17.053, -9.2], [-1.172, 15.474, 7.174], [-3.729, -1.755, -0.549], [-0.16, 0.718, 1.403], [-0.247, -0.656, 0.539], [1.875, -1.565, -1.003], [0.082, -1.093, -0.291], [-0.453, 0.173, 0.405], [-0.536, -0.148, -0.014], [0.018, -0.106, 0.967]],
 "work": [[0.078], [0.047], [0.013], [0.173], [0.016], [0.02], [0.534], [0.512], [0.144], [0.035], [0.0], [0.015], [0.023], [0.004], [-0.004], [0.023]]}

Sum of the work: 1.632 eV. Energy above the relaxed shape: 1.558 eV

# FC(F)(F)c1ccc(CC(=S)CCl)cc1

{"atoms": ["F", "C", "F", "F", "C", "C", "C", "C", "C", "C", "S", "C", "Cl", "C", "C", "H", "H", "H", "H", "H", "H", "H", "H"],
 "positions": [[1.948, -1.068, -3.797], [0.789, -1.517, -3.198], [-0.202, -0.999, -3.962], [0.785, -2.807, -3.289], [0.615, -1.012, -1.789], [1.267, 0.208, -1.4], [1.046, 0.7, -0.157], [0.444, -0.145, 0.811], [0.19, 0.353, 2.222], [-1.238, 0.795, 2.483], [-2.277, 0.194, 3.464], [-1.649, 2.058, 1.697], [-0.541, 3.437, 1.7], [-0.241, -1.31, 0.422], [-0.008, -1.743, -0.839], [1.648, 0.878, -2.124], [1.449, 1.651, 0.067], [0.847, 1.237, 2.418], [0.503, -0.347, 2.962], [-2.651, 2.435, 1.833], [-1.571, 1.791, 0.51], [-0.675, -1.963, 1.089], [-0.426, -2.775, -1.091]],
 "relaxed_positions": [[1.915, -1.069, -3.786], [0.787, -1.495, -3.207], [-0.227, -1.051, -3.964], [0.775, -2.829, -3.288], [0.67, -1.017, -1.791], [1.2, 0.217, -1.436], [1.055, 0.677, -0.132], [0.385, -0.089, 0.819], [0.196, 0.41, 2.233], [-1.216, 0.9, 2.433], [-2.264, 0.186, 3.44], [-1.661, 2.051, 1.573], [-0.562, 3.455, 1.729], [-0.146, -1.324, 0.447], [-0.005, -1.79, -0.852], [1.729, 0.81, -2.167], [1.466, 1.638, 0.148], [0.886, 1.232, 2.426], [0.389, -0.385, 2.949], [-2.653, 2.381, 1.857], [-1.643, 1.761, 0.523], [-0.669, -1.922, 1.181], [-0.409, -2.751, -1.134]],
 "forces": [[-0.877, -0.397, 0.828], [0.513, 2.309, -0.402], [0.086, -0.505, 0.007], [-0.213, -1.302, -0.218], [2.712, 1.602, -0.54], [-2.173, -1.164, -1.462], [0.066, -1.673, 1.436], [-1.859, 0.97, 0.464], [0.738, 1.362, 0.013], [1.896, 2.785, -2.191], [-1.846, -1.65, 1.958], [0.541, -1.306, -4.032], [0.402, 0.34, 0.63], [2.786, 2.125, 0.004], [-2.015, -3.597, -1.509], [0.701, 0.159, -0.778], [0.214, 0.755, 0.638], [-0.565, -0.458, -0.272], [-0.079, -0.87, 0.439], [-0.078, -0.229, 0.593], [-0.468, 0.118, 2.755], [-1.081, -0.948, 1.591], [0.599, 1.575, 0.048]],
 "work": [[0.019], [0.027], [0.012], [0.015], [0.071], [0.094], [0.037], [0.084], [0.041], [0.222], [-0.029], [0.251], [0.008], [0.118], [0.091], [0.04], [0.023], [-0.011], [0.018], [0.013], [0.033], [0.051], [0.023]]}

Sum of the work: 1.251 eV. Energy above the relaxed shape: 1.295 eV

# O=Cc1ccc(-c2ccco2)[nH]1

{"atoms": ["O", "C", "C", "C", "C", "C", "C", "C", "C", "C", "O", "N", "H", "H", "H", "H", "H", "H", "H"],
 "positions": [[-3.444, 1.791, 1.149], [-3.442, 0.626, 0.853], [-2.27, -0.12, 0.435], [-2.1, -1.42, 0.078], [-0.759, -1.556, -0.257], [-0.139, -0.341, -0.098], [1.236, 0.048, -0.267], [2.347, -0.651, -0.62], [3.391, 0.372, -0.622], [2.901, 1.49, -0.23], [1.542, 1.377, 0.019], [-1.087, 0.548, 0.345], [-4.392, 0.002, 0.896], [-2.895, -2.194, 0.017], [-0.248, -2.478, -0.591], [2.424, -1.624, -0.897], [4.443, 0.174, -0.911], [3.279, 2.468, -0.033], [-0.927, 1.51, 0.553]],
 "relaxed_positions": [[-3.443, 1.793, 1.175], [-3.456, 0.613, 0.869], [-2.28, -0.105, 0.441], [-2.095, -1.426, 0.062], [-0.736, -1.586, -0.26], [-0.122, -0.353, -0.067], [1.25, 0.046, -0.246], [2.373, -0.613, -0.64], [3.43, 0.349, -0.611], [2.872, 1.513, -0.203], [1.54, 1.35, 0.025], [-1.068, 0.524, 0.354], [-4.385, 0.022, 0.902], [-2.865, -2.179, 0.023], [-0.245, -2.483, -0.595], [2.436, -1.651, -0.916], [4.464, 0.192, -0.86], [3.259, 2.499, -0.029], [-0.924, 1.495, 0.578]],
 "forces": [[0.127, 0.942, 0.17], [-1.072, -1.814, -0.115], [-0.906, 1.905, 0.641], [-1.189, -1.437, -0.299], [1.297, -1.839, -0.746], [-0.061, 0.966, 0.455], [0.049, 0.399, 0.399], [0.038, 3.913, 0.513], [2.85, -4.496, -1.532], [-2.432, 3.201, 1.319], [0.117, -1.146, -0.408], [0.753, -1.161, -0.521], [0.712, 0.54, -0.039], [0.827, 0.806, 0.149], [-0.472, 0.805, 0.272], [0.162, -2.48, -0.659], [-0.963, 0.296, 0.358], [0.269, 0.183, -0.083], [-0.107, 0.422, 0.127]],
 "work": [[0.003], [0.018], [0.021], [0.004], [0.044], [0.001], [0.004], [0.07], [0.099], [0.09], [0.014], [0.019], [0.008], [0.019], [-0.003], [0.041], [0.002], [0.0], [-0.002]]}

Sum of the work: 0.450 eV. Energy above the relaxed shape: 0.439 eV